Calculated geometry and vibrations (isolated molecules, Å, at the energy minimum)

**C[Si](C)(C)[C@H]1CO[C@H](C[C@H]2C[C@H]3SCCC[C@@H]3N2)N1, C14H28N2OSSi**

Frequencies (harmonic, cm-1): 20, 31, 37, 45, 89, 101, 106, 130, 145, 154, 160, 171, 178, 184, 190, 202, 225, 248, 284, 310, 324, 334, 340, 367, 392, 411, 438, 506, 511, 546, 594, 633, 654, 678, 687, 700, 706, 738, 749, 765, 802, 804, 812, 844, 853, 864, 865, 875, 881, 890, 912, 920, 946, 952, 969, 980, 1012, 1043, 1052, 1054, 1072, 1075, 1100, 1105, 1118, 1136, 1154, 1160, 1172, 1206, 1218, 1234, 1239, 1253, 1264, 1276, 1287, 1290, 1290, 1297, 1309, 1317, 1331, 1332, 1340, 1347, 1357, 1377, 1380, 1384, 1397, 1416, 1424, 1457, 1458, 1461, 1462, 1464, 1468, 1469, 1472, 1478, 1484, 1487, 1497, 1501, 1521, 2930, 2980, 3013, 3024, 3024, 3025, 3026, 3027, 3028, 3028, 3032, 3035, 3037, 3042, 3071, 3074, 3081, 3103, 3104, 3106, 3108, 3109, 3110, 3111, 3113, 3115, 3506, 3510
Zero-point energy: 1084 kJ/mol
Entropy at 298.15 K (vibrations below 60 cm^-1 counted as 60): 633.3 J/(mol K)
Rotational constants (GHz): 0.569, 0.156, 0.133

47
C[Si](C)(C)[C@H]1CO[C@H](C[C@H]2C[C@H]3SCCC[C@@H]3N2)N1
C 1.56 2.69 -1.24
Si -0.16 3.27 -0.83
C -0.13 4.58 0.51
C -1.00 3.94 -2.36
C -1.14 1.80 -0.18
C -2.52 2.07 0.43
O -3.16 0.80 0.38
C -2.58 0.03 -0.68
C -2.19 -1.34 -0.15
C -1.07 -1.35 0.88
C -0.91 -2.75 1.51
C 0.60 -2.95 1.54
S 1.17 -4.65 1.64
C 2.92 -4.27 1.42
C 3.22 -3.47 0.16
C 2.52 -2.11 0.13
C 1.02 -2.28 0.24
N 0.27 -1.03 0.32
N -1.46 0.81 -1.22
H 1.52 1.87 -1.96
H 2.17 3.48 -1.66
H 2.06 2.31 -0.35
H 0.43 5.46 0.19
H -1.14 4.90 0.77
H 0.34 4.19 1.41
H -0.99 3.22 -3.18
H -0.48 4.84 -2.71
H -2.04 4.22 -2.17
H -0.53 1.31 0.58
H -2.49 2.39 1.46
H -3.09 2.79 -0.16
H -3.33 -0.10 -1.48
H -3.09 -1.77 0.30
H -1.92 -1.97 -0.99
H -1.31 -0.62 1.66
H -1.36 -3.51 0.87
H -1.37 -2.82 2.49
H 1.04 -2.39 2.37
H 3.44 -5.23 1.40
H 3.27 -3.72 2.31
H 4.30 -3.32 0.09
H 2.92 -4.05 -0.71
H 2.77 -1.58 -0.79
H 2.85 -1.49 0.97
H 0.68 -2.93 -0.58
H 0.17 -0.59 -0.59
H -1.79 1.30 -2.04

**C[Si](C)(C)[C@H]1CO[C@H](C[C@H]2C[C@@H]3SCCC[C@@H]3N2)N1, C14H28N2OSSi**

Frequencies (harmonic, cm-1): 17, 23, 41, 44, 65, 88, 99, 134, 144, 159, 166, 173, 179, 191, 196, 207, 218, 249, 261, 305, 320, 339, 349, 359, 404, 424, 462, 503, 513, 564, 626, 635, 678, 688, 694, 701, 706, 749, 760, 766, 789, 801, 809, 844, 863, 864, 865, 872, 882, 898, 917, 923, 938, 942, 963, 971, 1007, 1025, 1040, 1049, 1060, 1076, 1082, 1089, 1109, 1118, 1147, 1153, 1166, 1187, 1208, 1224, 1242, 1257, 1268, 1276, 1289, 1291, 1291, 1298, 1301, 1314, 1319, 1325, 1329, 1342, 1353, 1365, 1380, 1384, 1388, 1408, 1423, 1457, 1460, 1460, 1468, 1472, 1473, 1477, 1477, 1485, 1487, 1493, 1511, 1528, 1530, 2997, 3021, 3025, 3026, 3026, 3027, 3028, 3030, 3037, 3042, 3044, 3057, 3060, 3063, 3075, 3089, 3090, 3093, 3104, 3105, 3107, 3109, 3110, 3111, 3112, 3114, 3470, 3487
Zero-point energy: 1085 kJ/mol
Entropy at 298.15 K (vibrations below 60 cm^-1 counted as 60): 635.7 J/(mol K)
Rotational constants (GHz): 0.610, 0.144, 0.135

47
C[Si](C)(C)[C@H]1CO[C@H](C[C@H]2C[C@@H]3SCCC[C@@H]3N2)N1
C 1.96 -2.33 -2.39
Si 0.70 -3.34 -1.46
C -0.01 -4.68 -2.55
C 1.47 -4.09 0.07
C -0.71 -2.21 -0.93
C -1.93 -2.88 -0.29
O -2.52 -1.87 0.52
C -1.58 -0.78 0.65
C -2.15 0.43 -0.08
C -1.41 1.75 0.13
C -1.21 2.16 1.61
C 0.31 2.12 1.80
S 0.99 3.09 3.16
C 0.86 4.74 2.45
C 1.49 4.83 1.07
C 0.76 3.95 0.06
C 0.83 2.46 0.39
N -0.07 1.71 -0.50
N -0.32 -1.24 0.10
H 1.53 -1.89 -3.29
H 2.33 -1.51 -1.77
H 2.81 -2.94 -2.69
H -0.73 -5.30 -2.01
H -0.52 -4.26 -3.42
H 0.78 -5.34 -2.92
H 1.91 -3.33 0.71
H 0.74 -4.66 0.65
H 2.27 -4.78 -0.21
H -1.05 -1.65 -1.81
H -2.67 -3.21 -1.02
H -1.65 -3.73 0.34
H -1.45 -0.57 1.71
H -2.19 0.21 -1.15
H -3.18 0.55 0.26
H -2.00 2.52 -0.38
H -1.58 3.18 1.78
H -1.73 1.51 2.31
H 0.62 1.10 2.02
H 1.36 5.40 3.16
H -0.19 5.05 2.41
H 1.46 5.87 0.73
H 2.54 4.54 1.13
H -0.29 4.25 0.01
H 1.16 4.08 -0.94
H 1.85 2.11 0.26
H 0.23 0.74 -0.50
H 0.18 -1.73 0.83